Deprotonation enthalpies of O=C(Cc1cccs1)ON=CB(O)O (computed, gas phase, 298.15 K, ±0.03 eV)

ion formed	atom	deprotonation enthalpy (eV)
O=C([CH-]c1cccs1)ON=CB(O)O	C	14.922
O=C(Cc1cccs1)ON=CB([O-])O	O	14.930